Bonds broken and formed (calculated, gas phase, 298.15 K, bond dissociation enthalpies in kJ/mol, ±2 kJ/mol)

CC#CCC(CC=O)C(C)(C)C + BrBr (bromine) → CC#CCC(Br)CC=O + CC(C)(C)Br: ΔH -52 kJ/mol
  broken: C-C in CC#CCC(CC=O)C(C)(C)C 350, Br-Br in BrBr (bromine) 192
  formed: C-Br in CC#CCC(Br)CC=O 297, C-Br in CC(C)(C)Br 297

CC(=O)C(C)CC=O + C (methane) → CC (ethane) + CC(C=O)CC=O: ΔH 45 kJ/mol
  broken: C-C in CC(=O)C(C)CC=O 360, C-H in C (methane) 438
  formed: C-C in CC (ethane) 377, C-H in CC(C=O)CC=O 376

CC(=O)CC(CC=O)CC(=O)O + Br (hydrogen bromide) → O=C(O)Br + CC(=O)CC(C)CC=O: ΔH 43 kJ/mol
  broken: C-C in CC(=O)CC(CC=O)CC(=O)O 394, Br-H in Br (hydrogen bromide) 365
  formed: C-Br in O=C(O)Br 288, C-H in CC(=O)CC(C)CC=O 428

CC(=O)CC(CC=O)COC(F)(F)F + O (water) → CC(=O)CC(COC(F)(F)F)CC(=O)O + [H][H] (hydrogen): ΔH -22 kJ/mol
  broken: C-H in CC(=O)CC(CC=O)COC(F)(F)F 376, O-H in O (water) 496
  formed: C-O in CC(=O)CC(COC(F)(F)F)CC(=O)O 459, H-H in [H][H] (hydrogen) 435

CC(=O)CC(N)CC=O + BrBr (bromine) → NC(CBr)CC=O + CC(=O)Br: ΔH -46 kJ/mol
  broken: C-C in CC(=O)CC(N)CC=O 352, Br-Br in BrBr (bromine) 192
  formed: C-Br in NC(CBr)CC=O 300, C-Br in CC(=O)Br 290